# Enthalpies of isomers (calculated, isolated molecules, 298.15 K, ±0.3 kcal/mol)

## C14H18O2

isomer,enthalpy above the lowest of these (kcal/mol)
CC(=O)C[C@H]1CC[C@@H](Oc2ccccc2)C1,0.0
CC(=O)C[C@H]1CC[C@H](Oc2ccccc2)C1,0.6

## C7H11NO2

isomer,enthalpy above the lowest of these (kcal/mol)
C=CO[C@H](/C=C\N)[C@@H]1CO1,0.0
C=CO[C@H](/C=C\N)[C@H]1CO1,0.4
C=CO[C@H](/C=C/N)[C@@H]1CO1,2.6
C=CO[C@H](/C=C/N)[C@H]1CO1,2.6

## C7H11F

isomer,enthalpy above the lowest of these (kcal/mol)
FC[C@H]1[C@@H]2CCC[C@H]12,0.0
CCC1=C[C@H](CF)C1,14.6
CC/C(=C\F)C1CC1,15.4
FC/C=C/C1CCC1,15.5

## C13H26N2O

isomer,enthalpy above the lowest of these (kcal/mol)
CCO[C@H]1CN(C(C)(C)C)C[C@@H]2CCN[C@@H]21,0.0
CCO[C@H]1CN(C(C)(C)C)C[C@H]2CCN[C@H]21,0.1
CCO[C@H]1CN(C(C)(C)C)C[C@H]2CCN[C@@H]21,1.7
CCO[C@H]1CN(C(C)(C)C)C[C@@H]2CCN[C@H]21,2.5

## C12H20O2

isomer,enthalpy above the lowest of these (kcal/mol)
CC(C)(C)[C@H](O)/C=C/C(=O)C1CCC1,0.0
CC(C)(C)[C@H](O)/C=C\C(=O)C1CCC1,0.5

## C13H15N5O2

isomer,enthalpy above the lowest of these (kcal/mol)
N[C@H](O[C@@H]1CCc2cccnc2N1)c1cnc(O)cn1,0.0
N[C@H](O[C@H]1CCc2cccnc2N1)c1cnc(O)cn1,0.7